Geometry and vibrations (calculated, isolated molecules, Å, at the energy minimum)

CN(C)Cc1c(NO)ccc(C(=O)Oc2ccco2)c1C(F)F, C15H16F2N2O4:

39
CN(C)Cc1c(NO)ccc(C(=O)Oc2ccco2)c1C(F)F
C 0.27 -3.18 -0.67
N 1.68 -2.82 -0.80
C 2.52 -3.93 -0.40
C 2.00 -1.64 0.01
C 1.34 -0.40 -0.53
C 1.65 -0.03 -1.86
N 2.57 -0.82 -2.55
O 2.56 -0.58 -3.94
C 1.12 1.13 -2.42
C 0.25 1.91 -1.68
C -0.10 1.55 -0.38
C -1.11 2.45 0.25
O -1.21 3.62 0.03
O -1.98 1.76 1.04
C -2.97 2.42 1.69
C -3.45 3.69 1.73
C -4.54 3.63 2.66
C -4.63 2.35 3.08
O -3.66 1.59 2.49
C 0.47 0.41 0.21
C 0.23 0.10 1.66
F 1.43 0.03 2.33
F -0.37 -1.11 1.82
H -0.36 -2.35 -0.97
H 0.02 -3.46 0.36
H 0.06 -4.03 -1.32
H 3.57 -3.68 -0.55
H 2.29 -4.81 -1.00
H 2.38 -4.19 0.66
H 1.75 -1.82 1.06
H 3.08 -1.50 -0.05
H 2.36 -1.81 -2.38
H 3.47 -0.33 -4.13
H 1.37 1.39 -3.43
H -0.18 2.80 -2.10
H -3.08 4.54 1.19
H -5.18 4.44 2.96
H -5.27 1.83 3.76
H -0.37 0.84 2.17

Frequencies (harmonic, cm-1): 22, 28, 38, 57, 65, 74, 84, 103, 110, 130, 172, 192, 205, 214, 224, 250, 258, 277, 291, 311, 322, 347, 369, 380, 388, 394, 407, 446, 454, 534, 560, 567, 610, 612, 648, 652, 686, 732, 734, 746, 769, 792, 816, 840, 862, 871, 877, 896, 901, 937, 968, 985, 993, 1034, 1051, 1054, 1068, 1078, 1089, 1102, 1122, 1126, 1135, 1184, 1193, 1204, 1216, 1240, 1254, 1284, 1298, 1304, 1309, 1333, 1352, 1384, 1399, 1403, 1426, 1431, 1445, 1460, 1470, 1493, 1496, 1505, 1509, 1518, 1519, 1532, 1558, 1630, 1634, 1646, 1793, 2962, 2978, 3034, 3080, 3090, 3092, 3126, 3134, 3197, 3207, 3238, 3266, 3302, 3320, 3373, 3824
Zero-point energy: 189.7 kcal/mol
Entropy at 298.15 K (vibrations below 60 cm^-1 counted as 60): 639.9 J/(mol K)
Rotational constants (GHz): 0.481, 0.146, 0.123

CN(C)Cc1c(O)cc(F)cc1S(=O)(=O)c1nnns1, C10H11FN4O3S2:

31
CN(C)Cc1c(O)cc(F)cc1S(=O)(=O)c1nnns1
C -0.17 -0.77 2.05
N -1.40 -0.27 1.44
C -2.52 -1.12 1.80
C -1.27 -0.22 -0.02
C -0.33 0.88 -0.46
C -0.43 2.14 0.17
O -1.28 2.35 1.18
C 0.36 3.21 -0.24
C 1.25 3.04 -1.28
F 2.00 4.08 -1.66
C 1.41 1.83 -1.92
C 0.61 0.77 -1.50
S 0.83 -0.73 -2.39
O 1.84 -0.54 -3.38
O -0.43 -1.31 -2.73
C 1.51 -1.82 -1.15
N 2.35 -1.42 -0.23
N 2.71 -2.46 0.56
N 2.19 -3.59 0.27
S 1.16 -3.47 -1.05
H 0.04 -1.80 1.75
H -0.26 -0.73 3.13
H 0.67 -0.15 1.75
H -3.44 -0.72 1.39
H -2.39 -2.15 1.43
H -2.61 -1.15 2.89
H -0.97 -1.19 -0.42
H -2.26 -0.00 -0.44
H -1.53 1.45 1.53
H 0.26 4.17 0.26
H 2.13 1.70 -2.72

Frequencies (harmonic, cm-1): 30, 37, 56, 67, 81, 110, 135, 146, 178, 183, 222, 236, 256, 266, 281, 286, 315, 335, 341, 365, 376, 395, 429, 450, 516, 525, 546, 566, 599, 616, 627, 632, 654, 664, 723, 735, 806, 871, 877, 893, 900, 918, 939, 982, 1021, 1035, 1051, 1068, 1125, 1126, 1149, 1181, 1192, 1198, 1213, 1219, 1257, 1298, 1302, 1344, 1346, 1387, 1399, 1419, 1442, 1446, 1468, 1487, 1491, 1494, 1506, 1509, 1519, 1554, 1636, 1666, 2970, 2978, 3029, 3071, 3092, 3094, 3137, 3140, 3174, 3224, 3240
Zero-point energy: 138.5 kcal/mol
Entropy at 298.15 K (vibrations below 60 cm^-1 counted as 60): 578.6 J/(mol K)
Rotational constants (GHz): 0.385, 0.264, 0.196

CN(C)Cc1c(O)cccc1F, C9H12FNO:

24
CN(C)Cc1c(O)cccc1F
C 0.36 -0.42 -2.12
N -0.25 0.76 -1.50
C -0.19 1.89 -2.41
C 0.43 1.09 -0.24
C 0.18 0.05 0.82
C -1.10 -0.52 0.99
O -2.12 -0.20 0.17
C -1.33 -1.44 2.01
C -0.30 -1.80 2.87
C 0.97 -1.26 2.72
C 1.17 -0.35 1.70
F 2.40 0.18 1.55
H 0.31 -1.26 -1.43
H 1.41 -0.23 -2.38
H -0.19 -0.67 -3.02
H -0.72 1.65 -3.33
H 0.85 2.16 -2.66
H -0.67 2.76 -1.95
H 1.50 1.22 -0.39
H 0.03 2.05 0.10
H -1.72 0.25 -0.61
H -2.32 -1.86 2.11
H -0.49 -2.51 3.66
H 1.79 -1.52 3.37

Frequencies (harmonic, cm-1): 62, 78, 121, 178, 244, 245, 262, 270, 300, 343, 386, 416, 450, 511, 513, 539, 579, 616, 712, 736, 794, 840, 874, 878, 887, 968, 982, 1051, 1054, 1069, 1079, 1126, 1168, 1192, 1210, 1219, 1260, 1302, 1303, 1320, 1343, 1400, 1445, 1456, 1473, 1494, 1496, 1508, 1509, 1513, 1520, 1547, 1642, 1685, 2972, 2976, 3001, 3055, 3088, 3092, 3133, 3137, 3195, 3213, 3225, 3315
Zero-point energy: 125.2 kcal/mol
Entropy at 298.15 K (vibrations below 60 cm^-1 counted as 60): 431.0 J/(mol K)
Rotational constants (GHz): 1.505, 0.721, 0.547

CN(C)Cc1cc(O)cc(C(=O)c2c(N)nnnc2F)n1, C12H13FN6O2:

34
CN(C)Cc1cc(O)cc(C(=O)c2c(N)nnnc2F)n1
C -1.07 1.69 3.96
N -1.10 0.67 2.92
C -2.25 0.87 2.06
C 0.13 0.72 2.14
C 0.25 -0.47 1.23
C 0.02 -1.76 1.72
C 0.15 -2.84 0.86
O -0.05 -4.12 1.25
C 0.50 -2.61 -0.47
C 0.67 -1.29 -0.85
C 1.05 -1.00 -2.27
O 1.72 -1.79 -2.91
C 0.67 0.31 -2.86
C 1.46 0.92 -3.84
N 2.55 0.36 -4.37
N 1.17 2.17 -4.30
N 0.11 2.80 -3.87
N -0.76 2.23 -3.04
C -0.47 1.04 -2.56
F -1.41 0.52 -1.79
N 0.56 -0.23 -0.04
H -0.23 1.52 4.62
H -0.99 2.71 3.54
H -1.99 1.64 4.54
H -2.28 0.11 1.29
H -2.22 1.86 1.56
H -3.17 0.81 2.64
H 0.97 0.71 2.84
H 0.20 1.63 1.53
H -0.27 -1.88 2.76
H -0.28 -4.14 2.18
H 0.62 -3.42 -1.17
H 2.72 -0.61 -4.22
H 3.04 0.88 -5.08

Frequencies (harmonic, cm-1): 12, 25, 38, 58, 75, 95, 107, 147, 190, 207, 215, 222, 254, 260, 269, 272, 321, 333, 354, 372, 388, 393, 406, 439, 441, 487, 519, 532, 542, 575, 587, 614, 633, 644, 673, 688, 743, 779, 798, 835, 868, 888, 901, 908, 993, 1004, 1010, 1015, 1049, 1069, 1071, 1072, 1123, 1142, 1153, 1170, 1196, 1209, 1216, 1246, 1291, 1307, 1312, 1338, 1372, 1390, 1419, 1445, 1465, 1469, 1475, 1492, 1494, 1504, 1506, 1508, 1519, 1557, 1610, 1639, 1646, 1649, 1708, 2952, 2959, 2972, 3059, 3078, 3084, 3126, 3130, 3184, 3225, 3582, 3728, 3831
Zero-point energy: 161.3 kcal/mol
Entropy at 298.15 K (vibrations below 60 cm^-1 counted as 60): 589.5 J/(mol K)
Rotational constants (GHz): 0.454, 0.215, 0.162

CN(C)Cc1ccc(NC(=O)N(C)c2nnon2)c2sncc12, C13H15N7O2S:

38
CN(C)Cc1ccc(NC(=O)N(C)c2nnon2)c2sncc12
C -0.81 4.11 -3.80
N -0.60 2.88 -3.07
C -1.36 1.80 -3.69
C -0.99 3.05 -1.67
C -0.65 1.85 -0.83
C -1.60 1.21 -0.07
C -1.30 0.10 0.75
C -0.01 -0.40 0.81
N 0.41 -1.50 1.58
C -0.36 -2.22 2.44
O -1.53 -2.00 2.67
N 0.29 -3.29 3.09
C -0.49 -4.09 4.03
C 1.60 -3.65 2.92
N 2.12 -4.74 3.60
N 3.33 -4.84 3.26
O 3.62 -3.84 2.36
N 2.50 -3.09 2.16
C 0.97 0.25 0.04
S 2.66 -0.10 -0.11
N 2.96 1.14 -1.18
C 1.86 1.80 -1.44
C 0.67 1.35 -0.77
H -1.87 4.43 -3.79
H -0.22 4.91 -3.35
H -0.50 3.99 -4.83
H -2.44 2.00 -3.69
H -1.18 0.87 -3.16
H -1.03 1.68 -4.72
H -0.45 3.92 -1.30
H -2.06 3.26 -1.58
H -2.62 1.56 -0.09
H -2.08 -0.37 1.33
H 1.37 -1.77 1.47
H -1.49 -3.66 4.05
H -0.04 -4.06 5.02
H -0.54 -5.13 3.69
H 1.89 2.62 -2.14

Frequencies (harmonic, cm-1): 8, 21, 42, 52, 58, 70, 81, 90, 106, 147, 160, 171, 180, 206, 220, 256, 260, 272, 304, 347, 352, 375, 380, 394, 440, 452, 475, 490, 527, 542, 560, 567, 585, 621, 634, 665, 717, 751, 752, 760, 764, 790, 805, 842, 853, 880, 910, 947, 948, 968, 977, 1008, 1041, 1054, 1062, 1070, 1077, 1123, 1160, 1167, 1172, 1188, 1200, 1215, 1220, 1251, 1276, 1289, 1307, 1322, 1331, 1366, 1382, 1391, 1408, 1443, 1444, 1471, 1484, 1491, 1491, 1494, 1506, 1507, 1514, 1518, 1524, 1534, 1610, 1628, 1642, 1672, 1770, 2927, 2937, 2943, 3044, 3072, 3074, 3084, 3123, 3131, 3146, 3179, 3203, 3219, 3258, 3512
Zero-point energy: 182.2 kcal/mol
Entropy at 298.15 K (vibrations below 60 cm^-1 counted as 60): 637.7 J/(mol K)
Rotational constants (GHz): 0.552, 0.119, 0.101

CN(C)Cc1cccc([P@](C)[C@H](O)C(N)=O)c1C(=O)O, C13H19N2O4P:

39
CN(C)Cc1cccc([P@](C)[C@H](O)C(N)=O)c1C(=O)O
C 0.50 -2.97 1.04
N -0.35 -2.19 1.92
C -0.52 -2.87 3.19
C -1.64 -1.93 1.30
C -1.50 -0.97 0.14
C -2.02 -1.30 -1.11
C -1.86 -0.43 -2.18
C -1.19 0.77 -2.02
C -0.65 1.14 -0.78
P 0.10 2.80 -0.49
C -0.15 3.58 -2.13
C 1.98 2.51 -0.61
O 2.56 3.67 -1.14
C 2.31 1.33 -1.50
N 2.34 0.13 -0.90
O 2.54 1.52 -2.69
C -0.82 0.24 0.29
C -0.18 0.58 1.60
O 1.00 0.82 1.72
O -1.05 0.67 2.62
H 1.48 -3.10 1.50
H 0.64 -2.44 0.09
H 0.08 -3.96 0.82
H -1.02 -3.85 3.08
H -1.13 -2.25 3.85
H 0.45 -3.03 3.65
H -2.12 -2.85 0.94
H -2.29 -1.49 2.06
H -2.53 -2.24 -1.24
H -2.27 -0.69 -3.15
H -1.08 1.43 -2.87
H 0.27 4.59 -2.06
H 0.34 3.05 -2.94
H -1.22 3.67 -2.32
H 2.34 2.35 0.40
H 2.73 3.46 -2.07
H 2.43 -0.69 -1.48
H 2.04 0.04 0.06
H -0.52 0.90 3.40

Frequencies (harmonic, cm-1): 35, 44, 52, 71, 79, 101, 104, 113, 128, 158, 180, 207, 227, 236, 253, 258, 262, 284, 295, 306, 316, 336, 364, 380, 401, 406, 419, 436, 459, 473, 521, 555, 577, 598, 602, 634, 667, 674, 689, 722, 739, 789, 793, 802, 808, 876, 888, 904, 909, 921, 932, 1000, 1005, 1064, 1070, 1084, 1103, 1122, 1131, 1140, 1165, 1181, 1213, 1216, 1221, 1236, 1255, 1283, 1307, 1311, 1319, 1324, 1372, 1386, 1406, 1441, 1464, 1468, 1472, 1477, 1487, 1492, 1495, 1498, 1506, 1508, 1519, 1616, 1629, 1631, 1743, 1773, 2939, 2944, 2951, 3036, 3075, 3077, 3080, 3122, 3122, 3126, 3127, 3146, 3177, 3195, 3221, 3540, 3688, 3701, 3757
Zero-point energy: 198.9 kcal/mol
Entropy at 298.15 K (vibrations below 60 cm^-1 counted as 60): 621.3 J/(mol K)
Rotational constants (GHz): 0.533, 0.231, 0.217